## Conformers (calculated, isolated molecules, atoms numbered as in the SMILES, hydrogens last, from a machine-learned potential, ±0.004 eV)

### FC(F)(F)Oc1cccc(Cc2cccs2)c1

| conformer | shape | ΔE (eV) |
| --- | --- | --- |
| 1 | F1-C2-O5-C6 -62°; C2-O5-C6-C7 -96°; C9-C10-C11-C12 128°; C10-C11-C12-C13 116° | 0.000 |
| 2 | F1-C2-O5-C6 179°; C2-O5-C6-C7 -94°; C9-C10-C11-C12 -116°; C10-C11-C12-C13 -117° | 0.002 |
| 3 | F1-C2-O5-C6 56°; C2-O5-C6-C7 -169°; C9-C10-C11-C12 -123°; C10-C11-C12-C13 -120° | 0.014 |
| 4 | F1-C2-O5-C6 -180°; C2-O5-C6-C7 -1°; C9-C10-C11-C12 -57°; C10-C11-C12-C13 119° | 0.022 |
| 5 | F1-C2-O5-C6 -64°; C2-O5-C6-C7 -173°; C9-C10-C11-C12 84°; C10-C11-C12-C13 -124° | 0.030 |

### CCO[C@@H]1CC[C@H](C(=O)O[C@H]2C[C@H](CN)CSC[C@@H]2NO)CC1

| conformer | shape | ΔE (eV) |
| --- | --- | --- |
| 1 | C1-C2-O3-C4 172°; C2-O3-C4-C5 -169°; C6-C7-C8-O9 -96°; C7-C8-O10-C11 -176°; C8-O10-C11-C12 79°; O3 on C4 axial; C8 on C7 equatorial; hydrogen bond N15-H···O9 2.22 Å | 0.000 |
| 2 | C1-C2-O3-C4 83°; C2-O3-C4-C5 -155°; C6-C7-C8-O9 -148°; C7-C8-O10-C11 179°; C8-O10-C11-C12 127°; O3 on C4 equatorial; C8 on C7 axial; hydrogen bond O21-H···O9 2.24 Å | 0.218 |
| 3 | C1-C2-O3-C4 174°; C2-O3-C4-C5 58°; C6-C7-C8-O9 22°; C7-C8-O10-C11 180°; C8-O10-C11-C12 -60°; O3 on C4 equatorial; C8 on C7 axial | 0.289 |
| 4 | C1-C2-O3-C4 -175°; C2-O3-C4-C5 -72°; C6-C7-C8-O9 -129°; C7-C8-O10-C11 -172°; C8-O10-C11-C12 -67°; O3 on C4 axial; C8 on C7 equatorial | 0.306 |
| 5 | C1-C2-O3-C4 -72°; C2-O3-C4-C5 -124°; C6-C7-C8-O9 -27°; C7-C8-O10-C11 171°; C8-O10-C11-C12 141°; hydrogen bond O21-H···O9 2.04 Å | 0.365 |

### CCO[C@@H]1CC[C@H](C(=O)O[C@H]2C[C@@H](CN)CSC[C@H]2NO)CC1

| conformer | shape | ΔE (eV) |
| --- | --- | --- |
| 1 | C1-C2-O3-C4 -84°; C2-O3-C4-C5 -84°; C6-C7-C8-O9 -136°; C7-C8-O10-C11 179°; C8-O10-C11-C12 154°; O3 on C4 equatorial; C8 on C7 axial | 0.000 |
| 2 | C1-C2-O3-C4 176°; C2-O3-C4-C5 -163°; C6-C7-C8-O9 -137°; C7-C8-O10-C11 -178°; C8-O10-C11-C12 147°; O3 on C4 equatorial; C8 on C7 axial | 0.064 |
| 3 | C1-C2-O3-C4 85°; C2-O3-C4-C5 -154°; C6-C7-C8-O9 137°; C7-C8-O10-C11 177°; C8-O10-C11-C12 -53°; O3 on C4 axial; C8 on C7 equatorial; hydrogen bond N20-H···O9 2.00 Å | 0.087 |
| 4 | C1-C2-O3-C4 105°; C2-O3-C4-C5 -67°; C6-C7-C8-O9 8°; C7-C8-O10-C11 169°; C8-O10-C11-C12 149°; hydrogen bond O21-H···O9 1.90 Å | 0.183 |
| 5 | C1-C2-O3-C4 177°; C2-O3-C4-C5 -162°; C6-C7-C8-O9 -36°; C7-C8-O10-C11 177°; C8-O10-C11-C12 79° | 0.188 |

### CCO[C@@H]1CC[C@@H](C(=O)O[C@H]2C[C@H](CN)CSC[C@H]2NO)CC1

| conformer | shape | ΔE (eV) |
| --- | --- | --- |
| 1 | C1-C2-O3-C4 -85°; C2-O3-C4-C5 -85°; C6-C7-C8-O9 -8°; C7-C8-O10-C11 179°; C8-O10-C11-C12 80°; O3 on C4 axial; C8 on C7 axial; hydrogen bond N15-H···O9 2.05 Å | 0.000 |
| 2 | C1-C2-O3-C4 -168°; C2-O3-C4-C5 -67°; C6-C7-C8-O9 -7°; C7-C8-O10-C11 180°; C8-O10-C11-C12 82°; O3 on C4 axial; C8 on C7 axial; hydrogen bond N15-H···O9 2.11 Å | 0.013 |
| 3 | C1-C2-O3-C4 85°; C2-O3-C4-C5 -152°; C6-C7-C8-O9 95°; C7-C8-O10-C11 -176°; C8-O10-C11-C12 82°; O3 on C4 equatorial; C8 on C7 equatorial | 0.062 |
| 4 | C1-C2-O3-C4 111°; C2-O3-C4-C5 -70°; C6-C7-C8-O9 -143°; C7-C8-O10-C11 176°; C8-O10-C11-C12 75°; O3 on C4 equatorial; C8 on C7 equatorial | 0.098 |
| 5 | C1-C2-O3-C4 -85°; C2-O3-C4-C5 -85°; C6-C7-C8-O9 113°; C7-C8-O10-C11 175°; C8-O10-C11-C12 160°; O3 on C4 axial; C8 on C7 axial | 0.211 |

### C=CC[C@H](CC(F)F)C(=O)O

| conformer | shape | ΔE (eV) |
| --- | --- | --- |
| 1 | C1-C2-C3-C4 -113°; C2-C3-C4-C5 -64°; C3-C4-C5-C6 177°; C4-C5-C6-F7 -175°; C3-C4-C9-O10 105° | 0.000 |
| 2 | C1-C2-C3-C4 114°; C2-C3-C4-C5 -179°; C3-C4-C5-C6 172°; C4-C5-C6-F7 -62°; C3-C4-C9-O10 40° | 0.023 |
| 3 | C1-C2-C3-C4 -115°; C2-C3-C4-C5 180°; C3-C4-C5-C6 173°; C4-C5-C6-F7 177°; C3-C4-C9-O10 -123° | 0.027 |
| 4 | C1-C2-C3-C4 9°; C2-C3-C4-C5 66°; C3-C4-C5-C6 165°; C4-C5-C6-F7 -175°; C3-C4-C9-O10 129° | 0.028 |
| 5 | C1-C2-C3-C4 125°; C2-C3-C4-C5 -56°; C3-C4-C5-C6 -56°; C4-C5-C6-F7 -176°; C3-C4-C9-O10 -3° | 0.036 |

### CN(C)/C=C/OP(=O)(O)O

| conformer | shape | ΔE (eV) |
| --- | --- | --- |
| 1 | C1-N2-C4-C5 -143°; C4-C5-O6-P7 -135°; C5-O6-P7-O8 -46°; O6-P7-O9-H19 94°; O6-P7-O10-H20 -150° | 0.000 |
| 2 | C1-N2-C4-C5 142°; C4-C5-O6-P7 -124°; C5-O6-P7-O8 -48°; O6-P7-O9-H19 -148°; O6-P7-O10-H20 97° | 0.003 |
| 3 | C1-N2-C4-C5 145°; C4-C5-O6-P7 -67°; C5-O6-P7-O8 64°; O6-P7-O9-H19 143°; O6-P7-O10-H20 -118° | 0.013 |
| 4 | C1-N2-C4-C5 6°; C4-C5-O6-P7 -169°; C5-O6-P7-O8 -178°; O6-P7-O9-H19 -98°; O6-P7-O10-H20 166° | 0.068 |